Calculated positions (Å), a relaxed molecule. Atoms in the order of the SMILES, hydrogens last

Positions:
C1 1.973 1.382 -2.535
C2 1.704 0.548 -1.523
C3 0.339 0.351 -1.047
C4 -0.022 -0.459 -0.044
C5 -1.432 -0.612 0.417
C6 -1.601 -0.403 1.913
C7 -3.018 -0.243 2.399
O8 -0.655 -0.379 2.666
C9 2.791 -0.216 -0.830
F10 4.030 0.074 -1.367
H11 2.982 1.533 -2.885
H12 1.174 1.926 -3.020
H13 -0.424 0.924 -1.564
H14 0.719 -1.029 0.502
H15 -1.802 -1.625 0.214
H16 -2.100 0.064 -0.120
H17 -3.410 0.713 2.050
H18 -3.656 -1.023 1.985
H19 -3.043 -0.271 3.484
H20 2.630 -1.291 -0.930
H21 2.821 0.035 0.232

Bonds of each atom but hydrogen, with their lengths:
C1: C2 1.339, H11 1.079, H12 1.081
C2: C1 1.339, C3 1.459, C9 1.499
C3: C2 1.459, C4 1.339, H13 1.085
C4: C3 1.339, C5 1.491, H14 1.083
C5: C4 1.491, C6 1.520, H15 1.097, H16 1.092
C6: C5 1.520, C7 1.507, O8 1.209
C7: C6 1.507, H17 1.091, H18 1.089, H19 1.086
O8: C6 1.209
C9: C2 1.499, F10 1.381, H20 1.092, H21 1.092
F10: C9 1.381

Double bonds: C1=C2, C3=C4, C6=O8

SMILES: C=C(/C=C/CC(C)=O)CF